Computed geometry (isolated molecules, Å, at the energy minimum)

25
C10H10O5
C 1.261 -2.036 -1.149
H 0.017 1.455 0.271
C -0.722 0.652 0.260
C -0.420 0.437 2.714
C -1.433 0.597 1.596
O -2.413 2.711 0.979
H 1.120 -2.763 -0.362
H 0.336 1.140 -1.942
H -1.441 0.840 -0.538
O 0.525 1.163 2.866
C 2.034 -2.316 -2.263
O -0.700 -0.603 3.511
C 0.645 -0.790 -1.028
O -0.099 -0.607 0.102
C -2.230 1.866 1.811
H 2.807 -1.582 -4.133
C 0.804 0.171 -2.021
C 2.202 -1.362 -3.266
C 1.586 -0.127 -3.136
H 1.709 0.623 -3.905
H -2.125 -0.245 1.623
O -2.733 1.925 3.055
H -3.224 2.755 3.117
H -0.014 -0.620 4.191
H 2.509 -3.283 -2.351
SMILES: O=C(O)C(COc1ccccc1)C(=O)O

23
C9H10O3S
H -1.057 1.999 -3.007
C 0.488 -2.272 2.521
C -0.574 0.817 -1.288
O -0.556 2.480 0.423
O -2.542 1.916 -0.460
S 0.540 0.468 -3.805
C -0.715 -0.954 0.887
H -1.245 -0.004 -1.544
H 0.484 -2.955 3.358
H 2.625 -0.579 0.490
C -0.705 -1.836 1.968
H 1.561 0.045 -3.053
H 2.632 -2.149 2.410
H -1.662 -0.633 0.479
C -1.349 1.775 -0.393
C 0.495 -0.513 0.364
O 0.611 0.348 -0.695
C 1.693 -1.819 1.988
C -0.170 1.559 -2.552
H -1.648 -2.177 2.373
H 0.527 2.355 -2.301
C 1.701 -0.943 0.915
H -1.134 3.072 0.923
SMILES: O=C(O)[C@@H](CS)Oc1ccccc1

18
C5H7NO5
O -1.724 -1.416 1.369
C 1.256 0.058 -0.136
N 2.264 -0.702 0.672
H -2.098 -2.299 1.258
O 3.391 -0.742 0.212
H 1.658 1.059 -0.253
H -1.989 1.177 0.397
O -0.448 -2.153 -0.323
C -1.040 1.076 -0.117
C -0.988 1.425 -1.534
C -0.740 -1.293 0.463
H 1.238 -0.449 -1.097
O 1.905 -1.224 1.716
H 0.007 0.346 1.578
H -1.886 1.774 -2.025
H -0.242 0.975 -2.177
C -0.098 0.075 0.528
O -0.467 2.310 -0.532
SMILES: O=C(O)[C@@H](C[N+](=O)[O-])[C@@H]1CO1

18
C5H7NO5
H -0.886 -0.878 0.046
H -0.116 2.078 -0.198
H 1.683 0.338 -1.127
O -2.521 2.609 0.454
C 0.873 -0.380 -1.036
C 1.093 -1.747 -1.496
C -0.152 -0.076 0.032
H 1.094 -1.111 2.779
C 0.548 -0.018 1.371
H -1.250 1.241 -1.281
H 2.051 -2.018 -1.919
H 0.517 -2.546 -1.049
O 1.037 0.975 1.840
N -1.931 1.563 0.655
O 0.332 -0.817 -2.278
C -0.810 1.246 -0.288
O 0.616 -1.227 1.948
O -2.178 0.767 1.548
SMILES: O=C(O)[C@@H](C[N+](=O)[O-])[C@H]1CO1

20
C7H7NO5
C -1.828 -2.052 -1.461
C -0.471 -1.596 -1.423
H -0.060 0.568 2.048
H 1.591 -0.053 -0.456
H 0.356 -1.936 -2.021
H 0.915 -0.901 1.843
H -3.517 -1.303 -0.205
H -2.245 -2.818 -2.090
O 0.654 1.917 -1.652
H 0.445 2.844 -1.826
O 2.093 0.927 3.267
C -0.426 -0.624 -0.479
O 2.798 1.302 1.252
C 0.667 0.255 0.028
C 0.790 0.134 1.533
C 0.401 1.701 -0.353
O -0.005 2.543 0.400
N 1.995 0.857 2.056
O -1.657 -0.442 0.076
C -2.496 -1.322 -0.537
SMILES: O=C(O)[C@@H](C[N+](=O)[O-])c1ccco1

19
C5H10O3Si
C 0.658 0.739 0.886
C -0.546 0.020 0.347
H 1.823 -1.088 1.287
Si 0.937 -1.026 -1.895
H -3.592 0.472 1.185
O 0.914 0.559 2.277
H 2.805 0.465 1.307
C 1.832 -0.005 1.336
H 2.208 -0.298 -1.714
C -0.515 -0.067 -1.189
H -1.431 -0.549 -1.538
H -0.582 -0.981 0.779
O -1.904 1.955 0.822
C -1.799 0.759 0.752
H 0.714 -1.243 -3.337
O -2.828 -0.081 0.977
H 0.786 1.758 0.539
H 1.040 -2.333 -1.215
H -0.518 0.943 -1.606
SMILES: O=C(O)[C@@H](C[SiH3])[C@@H]1CO1